## Electron affinities of radicals (calculated, isolated molecules, 298.15 K, ±0.6 kcal/mol)

radical: anion, electron affinity (kcal/mol)
[CH2]C(=O)Oc1cccc2cc[nH]c12: [CH2-]C(=O)Oc1cccc2cc[nH]c12, 58.7
CC(=O)Oc1cccc2c1[N]C=C2: CC(=O)Oc1cccc2cc[n-]c12, 64.6
CSc1cccc([CH]C#N)c1: CSc1cccc([CH-]C#N)c1, 48.1
O=C([CH]C1CC1)CC(O)C1CCC1: O=C([CH-]C1CC1)CC(O)C1CCC1, 49.0
O=C([CH]C(O)C1CCC1)CC1CC1: O=C([CH-]C(O)C1CCC1)CC1CC1, 53.3
[O]C(CC(=O)CC1CC1)C1CCC1: O=C(CC1CC1)CC([O-])C1CCC1, 61.1
[CH2]C(=O)Oc1cocc1C(=O)OC: [CH2-]C(=O)Oc1cocc1C(=O)OC, 52.6
[CH2]C(=O)c1ccnc(C(C)C)n1: [CH2-]C(=O)c1ccnc(C(C)C)n1, 53.6
COC(=O)N([O])C1CSC(OC)(C(F)F)C1OC(F)(F)F: COC(=O)N([O-])C1CSC(OC)(C(F)F)C1OC(F)(F)F, 49.7
[CH2]C(=O)NC1CCCC1N: [CH2-]C(=O)NC1CCCC1N, 38.3
CC(=O)[N]C1CCCC1N: CC(=O)[N-]C1CCCC1N, 64.1